Computed proton affinities (isolated molecules, 298.15 K, ±0.5 kcal/mol)

**O=C(O)C1C=N1**

ion formed: atom; proton affinity (kcal/mol)
OC(=[OH+])C1C=N1: O; 190.9
O=C(O)C1C=[NH+]1: N; 186.1

**CSc1ccnnc1**

CSc1cc[nH+]nc1: N; 226.7
CSc1ccn[nH+]c1: N; 223.0
C[SH+]c1ccnnc1: S; 184.5

**OCC=CCF**

[OH2+]CC=CCF: O; 193.3

**CC1CC(=O)N(C=O)C1**

CC1CC(=[OH+])N(C=O)C1: O; 205.6
CC1CC(=O)N(C=[OH+])C1: O; 205.0

**O=C(F)C[SiH3]**

[OH+]=C(F)C[SiH3]: O; 180.9

**Nc1cncc(O)c1**

Nc1c[nH+]cc(O)c1: N; 227.8
[NH3+]c1cncc(O)c1: N; 204.3
Nc1cncc([OH2+])c1: O; 175.6

**CN(C)CNC(=O)CS**

C[NH+](C)CNC(=O)CS: N; 231.6
CN(C)CNC(=[OH+])CS: O; 214.6

**CC1CCCC1CN**

CC1CCCC1C[NH3+]: N; 222.5

**CCNC(N)=O**

CCNC(N)=[OH+]: O; 215.2

**CC1CCOC1**

CC1CC[OH+]C1: O; 198.9

**OCc1nccc(F)n1**

OCc1nc(F)cc[nH+]1: N; 216.1
OCc1nccc(F)[nH+]1: N; 209.6